# Reaction enthalpies from bond strengths (calculated, isolated molecules, 298.15 K, bond dissociation enthalpies in kJ/mol, from a machine-learned potential, ±1.8 kJ/mol)

Brc1cscn1 + hydrogen ([H][H]) → hydrogen bromide (Br) + c1cscn1; broken Br-C in Brc1cscn1 342.5, H-H in hydrogen ([H][H]) 435.4; formed Br-H in hydrogen bromide (Br) 364.7, C-H in c1cscn1 479.3; ΔH 777.9 - 844.0 = -66.1 kJ/mol